## Isomers (computed, isolated molecules, 298.15 K)

### C19H22N4O (±1 kcal/mol)

isomer: enthalpy above the lowest of these (kcal/mol)
Oc1cnc(CCCc2ccccc2)c(CCCc2c[nH]nn2)c1: 0.0
N#CC1CN(C(=O)N[C@H]2CCCCC[C@@H]2C#Cc2ccccn2)C1: 33.5
CN1C[C@H](/C=C/c2cccc3cnoc23)CC[C@H]1Cn1cccn1: 40.6

### C6H16O2Si (±0.4 kcal/mol)

CC(O)(O)C[Si](C)(C)C: 0.0
CCC(O)(O)[Si](C)(C)C: 9.3
C[Si](C)(C)C[C@H](O)CO: 11.9
CO[C@H](O)C[Si](C)(C)C: 14.7
C[C@H](O)[C@@H](O)[Si](C)(C)C: 14.8
C[Si](C)(C)[C@H](O)CCO: 18.2
CO[C@](C)(O)[Si](C)(C)C: 20.3
COC[C@H](O)[Si](C)(C)C: 27.3
COCOC[Si](C)(C)C: 31.9
CC(C)C[C@H](O)[C@@H](O)[SiH3]: 44.4
CC(C)COCOC[SiH3]: 58.5
CCCC([SiH3])(OC)OC: 63.4

### C5H3N3O3 (±0.5 kcal/mol)

O=Cc1ncc([N+](=O)[O-])cn1: 0.0
O=Cc1cncc([N+](=O)[O-])n1: 1.0
N#CCc1cc([N+](=O)[O-])no1: 31.7

### C5H7NO4 (±0.5 kcal/mol)

NC(=O)COC(=O)/C=C\O: 0.0
CC(=O)O/C=N/C(=O)CO: 15.6
CC(=O)CC(=O)C[N+](=O)[O-]: 77.8

### C10H13F2N3O2 (±0.3 kcal/mol)

FC(F)(OC[C@]12CC[C@H]1CCO2)c1nnc[nH]1: 0.0
FC(F)(OC[C@]12CC[C@@H]1CCO2)c1nnc[nH]1: 28.5

### C10H7F6N (±0.7 kcal/mol)

FC(F)(F)/C=N/Cc1ccc(C(F)(F)F)cc1: 0.0
FC(F)(F)c1ccc([C@H]2N[C@@H]2C(F)(F)F)cc1: 4.0
FC(F)(F)c1ccc(N2C[C@H]2C(F)(F)F)cc1: 11.3

### C13H27N5Si (±0.8 kcal/mol)

CN(C)c1ccc([Si](C)(C)C)c(N(C)CNN)c1N: 0.0
CN(c1ccn[nH]1)[C@H]1CC[C@H]([Si](C)(C)C)[C@@H](NN)C1: 3.7

### C7H8ClNO2 (±0.2 kcal/mol)

CC#C/C=N\OC(=O)CCCl: 0.0
CC#C/C=N/OC(=O)CCCl: 0.2